## Tautomers (calculated, isolated molecules, 298.15 K, machine-learned potential, ±0.6 kcal/mol)

tautomer A: tautomer B; ΔH (A to B) (kcal/mol); ΔG (A to B) (kcal/mol)
- COC(=O)C=C(O)c1cccc(S(C)(=O)=O)c1: COC(=O)CC(=O)c1cccc(S(C)(=O)=O)c1; 2.2; 1.8
- COC(=O)C=C(O)C1=CC=CC(=S)C1: COC(=O)CC(=O)c1cccc(S)c1; -20.6; -21.3
- COC(=O)C=C(O)c1cccc(S)c1: COC(=O)CC(=O)c1cccc(S)c1; 2.2; 1.5
- COC(=O)CC(=O)C1=CC=CC(=S)C1: COC(=O)CC(=O)c1cccc(S)c1; -23.8; -23.7
- COC(=O)C=C(O)c1cccc(SC)c1: COC(=O)CC(=O)c1cccc(SC)c1; 2.1; 1.4